# Deprotonation enthalpies of C=C(C)C(O)=CC(=O)Cc1cccs1 (calculated, gas phase, 298.15 K, machine-learned potential, ±2 kJ/mol)

ion formed: atom | deprotonation enthalpy (kJ/mol)
- C=C(C)C(O)=CC(=O)[CH-]c1cccs1: C | 1414.0
- C=C(C)C([O-])=CC(=O)Cc1cccs1: O | 1416.2